**Calculated bond strengths (gas phase, 298.15 K, machine-learned potential, ±2 kJ/mol)**

**O=Cc1cc(C2CC2)on1**

bond	radicals formed	bond dissociation enthalpy (kJ/mol)
C-C	O=Cc1c[c]on1 + [CH]1CC1	514.5
C-H	O=Cc1[c]c(C2CC2)on1 + hydrogen atom ([H])	514.1
C-H	O=Cc1cc(C2[CH]C2)on1 + hydrogen atom ([H])	461.2
C-C	formyl radical ([CH]=O) + [c]1cc(C2CC2)on1	422.4
C-H	O=Cc1cc([C]2CC2)on1 + hydrogen atom ([H])	416.0
C-H	O=[C]c1cc(C2CC2)on1 + hydrogen atom ([H])	388.3

**O=Cc1cc(CO)no1**

bond	radicals formed	bond dissociation enthalpy (kJ/mol)
C-H	O=Cc1[c]c(CO)no1 + hydrogen atom ([H])	513.4
O-H	[O]Cc1cc(C=O)on1 + hydrogen atom ([H])	440.8
C-C	O=Cc1c[c]no1 + [CH2]O	437.3
C-C	formyl radical ([CH]=O) + OCc1c[c]on1	422.2
C-H	O=[C]c1cc(CO)no1 + hydrogen atom ([H])	382.5
C-O	[CH2]c1cc(C=O)on1 + hydroxyl radical ([OH])	347.4
C-H	O=Cc1cc([CH]O)no1 + hydrogen atom ([H])	343.6

**O=Cc1cc(Cc2ccccc2)no1**

bond	radicals formed	bond dissociation enthalpy (kJ/mol)
C-H	O=Cc1[c]c(Cc2ccccc2)no1 + hydrogen atom ([H])	512.5
C-H	O=Cc1cc(Cc2cc[c]cc2)no1 + hydrogen atom ([H])	473.1
C-H	O=Cc1cc(Cc2c[c]ccc2)no1 + hydrogen atom ([H])	471.9
C-H	O=Cc1cc(Cc2[c]cccc2)no1 + hydrogen atom ([H])	471.6
C-C	formyl radical ([CH]=O) + [c]1cc(Cc2ccccc2)no1	426.5
C-C	O=Cc1c[c]no1 + benzyl radical ([CH2]c1ccccc1)	411.0
C-C	[CH2]c1cc(C=O)on1 + phenyl radical ([c]1ccccc1)	395.1
C-H	O=[C]c1cc(Cc2ccccc2)no1 + hydrogen atom ([H])	386.4
C-H	O=Cc1cc([CH]c2ccccc2)no1 + hydrogen atom ([H])	354.3

**O=Cc1cc(Cl)no1**

bond	radicals formed	bond dissociation enthalpy (kJ/mol)
C-H	O=Cc1[c]c(Cl)no1 + hydrogen atom ([H])	517.8
C-C	formyl radical ([CH]=O) + Clc1c[c]on1	425.0
C-Cl	O=Cc1c[c]no1 + chlorine atom ([Cl])	410.2
C-H	O=[C]c1cc(Cl)no1 + hydrogen atom ([H])	387.7

**O=Cc1cc(F)no1**

bond	radicals formed	bond dissociation enthalpy (kJ/mol)
C-F	O=Cc1c[c]no1 + fluorine atom ([F])	533.5
C-H	O=Cc1[c]c(F)no1 + hydrogen atom ([H])	518.9
C-C	formyl radical ([CH]=O) + Fc1c[c]on1	425.8
C-H	O=[C]c1cc(F)no1 + hydrogen atom ([H])	388.2

**O=Cc1cc(O)no1**

bond	radicals formed	bond dissociation enthalpy (kJ/mol)
C-H	O=Cc1[c]c(O)no1 + hydrogen atom ([H])	516.7
C-O	O=Cc1c[c]no1 + hydroxyl radical ([OH])	493.5
C-C	formyl radical ([CH]=O) + Oc1c[c]on1	425.9
O-H	[O]c1cc(C=O)on1 + hydrogen atom ([H])	399.0
C-H	O=[C]c1cc(O)no1 + hydrogen atom ([H])	387.2

**O=Cc1cc([N+](=O)[O-])on1**

bond	radicals formed	bond dissociation enthalpy (kJ/mol)
C-H	O=Cc1[c]c([N+](=O)[O-])on1 + hydrogen atom ([H])	522.3
C-C	formyl radical ([CH]=O) + O=[N+]([O-])c1c[c]no1	419.8
C-H	O=[C]c1cc([N+](=O)[O-])on1 + hydrogen atom ([H])	391.3
C-N	O=Cc1c[c]on1 + O=[N+][O-]	288.0

**O=[N+]([O-])c1cc(-c2ccccc2)on1**

bond	radicals formed	bond dissociation enthalpy (kJ/mol)
C-C	O=[N+]([O-])c1c[c]on1 + phenyl radical ([c]1ccccc1)	536.7
C-H	O=[N+]([O-])c1[c]c(-c2ccccc2)on1 + hydrogen atom ([H])	516.1
C-H	O=[N+]([O-])c1cc(-c2c[c]ccc2)on1 + hydrogen atom ([H])	474.1
C-H	O=[N+]([O-])c1cc(-c2cc[c]cc2)on1 + hydrogen atom ([H])	474.0
C-H	O=[N+]([O-])c1cc(-c2[c]cccc2)on1 + hydrogen atom ([H])	473.7
C-N	O=[N+][O-] + [c]1cc(-c2ccccc2)on1	290.2